## Bond dissociation enthalpy by substituent (computed, gas phase, 298.15 K, ±0.02 eV)

substituent: molecule, product, bond dissociation enthalpy (eV)
4-methylphenyl: CC(=O)CCPc1ccc(C)cc1, [CH2]CC(C)=O + Cc1ccc([PH])cc1, 2.960
H: CC(=O)CCP, [CH2]CC(C)=O + [PH2], 3.063
phenoxy: CC(=O)CCPOc1ccccc1, [CH2]CC(C)=O + [PH]Oc1ccccc1, 3.080
cyano: CC(=O)CCPC#N, [CH2]CC(C)=O + N#C[PH], 3.134
formyl: CC(=O)CCPC=O, [CH2]CC(C)=O + O=C[PH], 3.209
carboxy: CC(=O)CCPC(=O)O, [CH2]CC(C)=O + O=C(O)[PH], 3.264